Distorted molecules: calculated positions (Å) and forces (meV/Å, ±9); atoms in the order of the SMILES, hydrogens last

O=C(O)CCBO

Energy above the relaxed shape: 2213 meV

O1: at (-1.577, 0.219, -0.678); force (5616, -1842, 1308)
C2: at (-0.810, -0.860, -0.583); force (-11753, 4196, -2522)
O3: at (-1.673, -1.852, -1.061); force (4442, -3457, 1167)
C4: at (0.462, -1.100, 0.000); force (-754, -1008, 1559)
C5: at (0.898, 0.064, 0.835); force (-2364, 176, -32)
B6: at (0.699, 1.383, 0.059); force (-1206, 1979, 2774)
O7: at (0.254, 2.449, 0.898); force (655, 376, -2944)
H8: at (-2.496, -1.645, -1.479); force (-129, 1631, 47)
H9: at (0.436, -2.086, 0.440); force (-236, -200, 786)
H10: at (0.980, -1.348, -0.847); force (2472, 34, -2242)
H11: at (1.875, -0.017, 1.088); force (3317, -388, 502)
H12: at (0.405, 0.129, 1.818); force (-323, -240, -540)
H13: at (1.045, 1.534, -1.025); force (187, 307, -1120)
H14: at (0.190, 3.281, 0.337); force (76, -1564, 1257)

Bond to hydrogen, length, relaxed length, force on H away from its neighbour:
O3–H8 0.946 0.966 448
C4–H9 1.080 1.089 508
C4–H10 1.023 1.093 3099
C5–H11 1.012 1.093 3357
C5–H12 1.102 1.091 -351
B6–H13 1.148 1.199 1154
O7–H14 1.006 0.956 -2000

C=C/C=C(/C=C)C(=O)[N+](=O)[O-]

Energy above the relaxed shape: 1675 meV

C1: at (0.232, 3.259, -1.318); force (-2654, -7284, -3678)
C2: at (0.369, 2.103, -0.571); force (732, 3251, 1458)
C3: at (-0.027, 0.807, -0.892); force (-1731, -3452, -2011)
C4: at (0.008, -0.432, -0.178); force (2364, 8041, 1217)
C5: at (-0.399, -1.591, -0.738); force (-2707, -2217, -1370)
C6: at (-0.122, -2.731, -0.137); force (-489, -4919, -440)
C7: at (0.584, -0.247, 1.250); force (1844, -684, -1719)
O8: at (1.633, 0.283, 1.590); force (-3012, -1133, -411)
N9: at (-0.293, -1.012, 2.241); force (-1106, 1783, 923)
O10: at (0.253, -1.739, 3.025); force (423, -824, 330)
O11: at (-1.488, -0.671, 2.266); force (1090, -430, -454)
H12: at (0.495, 4.181, -1.104); force (1326, 4064, 1404)
H13: at (-0.246, 3.053, -2.392); force (1081, 827, 2309)
H14: at (0.779, 2.245, 0.430); force (96, -66, -186)
H15: at (-0.530, 0.700, -1.922); force (824, 149, 1452)
H16: at (-1.170, -1.564, -1.565); force (1313, 17, 835)
H17: at (0.548, -2.912, 0.721); force (-375, 565, -555)
H18: at (-0.569, -3.745, -0.560); force (979, 2313, 896)

Bond to hydrogen, length, relaxed length, force on H away from its neighbour:
C1–H12 0.982 1.080 4475
C1–H13 1.193 1.082 -2654
C2–H14 1.091 1.081 -143
C3–H15 1.151 1.085 -1673
C5–H16 1.131 1.084 -1505
C6–H17 1.104 1.081 -752
C6–H18 1.186 1.080 -2666